# Geometry, computed (isolated molecules, Å, at the energy minimum)

15
C4H7NO2S
N -0.5188 1.2127 -0.1224
O -2.5774 1.1261 1.4948
H -2.2238 -1.9639 1.3944
H -1.2380 -1.3785 2.7269
C 2.6946 0.0986 -2.1106
S 1.4531 -0.4524 -0.9215
C 0.5219 1.0138 -0.8357
H 2.2352 0.3502 -3.0623
H 0.8365 1.8561 -1.4391
C -2.1105 -1.1577 2.1157
O -0.7982 0.0290 0.5976
H 3.3723 -0.7384 -2.2551
H 3.2551 0.9437 -1.7212
H -2.9939 -1.0839 2.7388
C -1.9082 0.1447 1.3997

Structure: CS/C=N\OC(C)=O

16
C4H7NO3S
H 1.2783 -2.7420 1.9651
C -1.0304 0.2439 0.2531
H -0.4283 -3.0091 1.5624
O -0.4046 1.3936 -0.1493
C 0.9521 2.3708 -1.5462
O -1.6719 0.2973 1.2634
C -0.8145 -1.0031 -0.5524
S 0.7744 -1.7421 -0.1013
H -1.6231 -1.6917 -0.3225
H 0.1024 -1.4341 2.2007
H 1.5429 2.4650 -2.4437
H -0.7690 -0.7986 -1.6157
O 0.9865 3.4228 -0.7334
H 0.4233 3.2228 0.0270
C 0.3769 -2.2778 1.5724
N 0.3050 1.2821 -1.3794

Structure: CSCC(=O)O/N=C\O

27
C10H10N2O4S
C 3.0209 -2.7540 -0.3213
O 5.1286 -3.5938 -1.7864
H 1.5341 -2.8237 1.2178
C 1.9415 -2.2532 0.3942
N 4.6574 -2.5216 -2.1354
C -3.2003 2.1200 2.0821
C 1.3780 -1.0217 0.0603
O -1.7195 2.7643 0.3028
C -4.9209 2.4416 -0.0489
N -0.2899 0.5906 0.5595
S -4.6423 1.3230 1.3350
C -2.0154 1.9956 1.1676
H -3.4037 3.1738 2.2567
C 0.2421 -0.5347 0.8450
H -5.7787 2.0475 -0.5883
H 3.4738 -3.7023 -0.0812
C 2.9740 -0.7727 -1.7309
H -0.1346 -1.1439 1.6627
H 3.3963 -0.2264 -2.5591
H -4.0588 2.4714 -0.7093
H 1.4589 0.6705 -1.2571
C 1.9011 -0.2827 -1.0074
H -5.1504 3.4428 0.3086
C 3.5150 -2.0012 -1.3720
H -3.0225 1.6092 3.0248
O -1.3493 0.8312 1.4512
O 5.0646 -1.8498 -3.0710

Structure: CSCC(=O)O/N=C/c1ccc([N+](=O)[O-])cc1

24
C7H12N2O2Si
O -0.5286 2.5956 -3.8390
H 0.0966 -1.3246 -1.8275
C -0.4053 2.1986 -2.7188
H 1.2025 0.8430 1.7366
H -0.5573 0.7442 1.8201
C 2.0003 -2.2265 0.9037
C 0.1821 -0.6749 -0.9549
H -1.9960 -1.9028 1.0742
H 2.0207 -3.0556 0.1956
C 0.3654 0.1767 1.9452
H -0.9777 -2.8657 2.1451
N 0.0943 0.5854 -1.1176
H 2.1480 -2.6401 1.9023
Si 0.3864 -1.2986 0.8190
H 0.4357 -0.1381 2.9875
C -1.6358 2.6850 -0.6056
H 2.8447 -1.5731 0.6837
H 0.3713 3.1081 -0.9347
O -0.1033 0.8950 -2.5073
N -2.4974 2.3774 0.1003
H -0.7654 4.0951 -1.8827
C -1.0493 -2.4390 1.1437
C -0.5583 3.0995 -1.5006
H -1.0736 -3.2647 0.4317

Structure: C[Si](C)(C)/C=N/OC(=O)CC#N

28
C7H16N2O2Si
H -1.4375 3.4562 0.3198
H 1.5661 -4.0602 1.7273
H -1.8649 -0.2807 -1.7223
C 0.7444 1.2517 -0.5642
O 1.8714 -0.1997 0.6658
H 0.3310 -2.4154 0.2778
H -0.3610 4.2650 -0.8203
H 1.7981 -2.7735 3.7052
N 0.6431 0.1201 0.0179
H -3.0282 1.0418 -1.8595
H -2.4202 0.5542 -0.2741
H -1.0730 2.5583 -3.8544
H -0.1755 -4.0625 2.0019
C 0.7330 -3.4742 2.1281
H -0.2263 -1.5893 1.7120
H 0.0194 1.1790 -3.7289
H -2.0506 3.9992 -1.2425
C 1.8524 -1.3915 1.3355
H 0.8075 -3.9991 4.0999
Si -0.7564 1.9124 -1.4929
C -2.1467 0.6923 -1.3199
C -0.2532 2.1318 -3.2744
H 0.6008 2.8044 -3.3644
O 2.8642 -1.7134 1.8953
N 0.8752 -3.1567 3.5462
H 1.6922 1.7901 -0.4945
C -1.1892 3.5604 -0.7367
C 0.5838 -2.2006 1.3163

Structure: C[Si](C)(C)/C=N/OC(=O)CCN

33
C12H16FNO2Si
O 2.3553 -0.7513 -0.8189
H -0.7157 0.8797 4.1466
C -0.0678 0.2793 -2.5157
O 3.0753 -0.7685 -2.8892
H 0.5673 -3.0867 3.1882
C -1.4868 2.6447 -2.3140
H -1.7593 -0.2927 0.9409
H 1.4490 1.4681 -3.4620
C 0.5398 -2.1173 3.6861
H 0.7813 -1.3165 -3.6809
F -2.1765 3.7937 -2.2149
H -2.3174 -1.2164 2.3407
H -0.1934 1.6940 2.6717
C -0.2365 2.6641 -2.9042
H 1.5156 -1.9449 4.1418
C 0.4685 1.4704 -3.0037
C -2.0520 1.4829 -1.8223
H 2.5079 -0.4157 1.4599
H -1.7486 -0.6171 -1.5365
C 0.7039 -1.0140 -2.6383
Si 0.0969 -0.7572 2.4911
N 1.1824 -0.8783 -0.0157
H -0.1966 -2.1730 4.4892
C -1.5064 -1.1077 1.6191
H 1.0016 1.1197 3.8363
H 0.2031 -1.7942 -2.0720
C 2.1264 -0.8527 -2.1617
H -3.0318 1.5120 -1.3692
H -1.4442 -2.0261 1.0355
C 1.4740 -0.6602 1.2075
H 0.1678 3.5941 -3.2745
C 0.0458 0.8875 3.3653
C -1.3288 0.3000 -1.9264

Structure: C[Si](C)(C)/C=N/OC(=O)Cc1ccc(F)cc1